Calculated isomers (isolated molecules, 298.15 K)

C9H12F2O (±0.9 kJ/mol):

| isomer | relative enthalpy (kJ/mol) |
| --- | --- |
| C=CC/C=C/[C@H](OC=C)C(F)F | 0 |
| C=CC/C=C\[C@H](OC=C)C(F)F | 5 |

C12H9N5O2 (±3 kJ/mol):

| isomer | relative enthalpy (kJ/mol) |
| --- | --- |
| CC(=O)c1nc(C(=O)n2cnc3ccccc32)n[nH]1 | 0 |
| O=Cc1ccnc2c1ncc1nc(CCO)nnc12 | 154 |

C8H13NO (±0.8 kJ/mol):

| isomer | relative enthalpy (kJ/mol) |
| --- | --- |
| C=CC/C=C\OCC(=C)N | 0 |
| C=CC/C=C/OCC(=C)N | 2 |

C16H13N5O (±1.3 kJ/mol):

| isomer | relative enthalpy (kJ/mol) |
| --- | --- |
| CC(=O)Nc1ccc2ccncc2c1/C=N/c1ccnnc1 | 0 |
| CC(=O)Nc1ccc2ccncc2c1/C=N\c1ccnnc1 | 25 |